**Effects of one substituent, computed (isolated molecules, 298.15 K, machine-learned potential, ±0.019 eV)**

Bond dissociation enthalpy

{"substituent": "cyclopropyl", "molecule": "O=C(N[SiH3])NC1CC1", "product": "O=C([N]C1CC1)N[SiH3] + [H]", "bond_dissociation_enthalpy_ev": 4.234}
{"substituent": "allyl", "molecule": "C=CCNC(=O)N[SiH3]", "product": "C=CC[N]C(=O)N[SiH3] + [H]", "bond_dissociation_enthalpy_ev": 4.521}
{"substituent": "hydroxymethyl", "molecule": "O=C(N[SiH3])NCO", "product": "O=C([N]CO)N[SiH3] + [H]", "bond_dissociation_enthalpy_ev": 4.578}
{"substituent": "methoxymethyl", "molecule": "COCNC(=O)N[SiH3]", "product": "COC[N]C(=O)N[SiH3] + [H]", "bond_dissociation_enthalpy_ev": 4.591}
{"substituent": "H", "molecule": "NC(=O)N[SiH3]", "product": "[NH]C(=O)N[SiH3] + [H]", "bond_dissociation_enthalpy_ev": 4.729}
{"substituent": "trimethylsilyl", "molecule": "C[Si](C)(C)NC(=O)N[SiH3]", "product": "C[Si](C)(C)[N]C(=O)N[SiH3] + [H]", "bond_dissociation_enthalpy_ev": 4.766}

{"substituent": "diazomethyl", "molecule": "CCC(=O)CC=[N+]=[N-]", "product": "CC[C]=O + [CH2]C=[N+]=[N-]", "bond_dissociation_enthalpy_ev": 2.801}
{"substituent": "vinyl", "molecule": "C=CCC(=O)CC", "product": "[CH2]C=C + CC[C]=O", "bond_dissociation_enthalpy_ev": 2.974}
{"substituent": "phenyl", "molecule": "CCC(=O)Cc1ccccc1", "product": "CC[C]=O + [CH2]c1ccccc1", "bond_dissociation_enthalpy_ev": 3.101}
{"substituent": "ethynyl", "molecule": "C#CCC(=O)CC", "product": "C#C[CH2] + CC[C]=O", "bond_dissociation_enthalpy_ev": 3.103}
{"substituent": "dimethylamino", "molecule": "CCC(=O)CN(C)C", "product": "CC[C]=O + [CH2]N(C)C", "bond_dissociation_enthalpy_ev": 3.236}
{"substituent": "formyl", "molecule": "CCC(=O)CC=O", "product": "CC[C]=O + [CH2]C=O", "bond_dissociation_enthalpy_ev": 3.265}
{"substituent": "methylthio", "molecule": "CCC(=O)CSC", "product": "CC[C]=O + [CH2]SC", "bond_dissociation_enthalpy_ev": 3.320}
{"substituent": "mercapto", "molecule": "CCC(=O)CS", "product": "CC[C]=O + [CH2]S", "bond_dissociation_enthalpy_ev": 3.336}
{"substituent": "acetyl", "molecule": "CCC(=O)CC(C)=O", "product": "CC[C]=O + [CH2]C(C)=O", "bond_dissociation_enthalpy_ev": 3.367}
{"substituent": "carboxy", "molecule": "CCC(=O)CC(=O)O", "product": "CC[C]=O + [CH2]C(=O)O", "bond_dissociation_enthalpy_ev": 3.397}
{"substituent": "chloro", "molecule": "CCC(=O)CCl", "product": "CC[C]=O + [CH2]Cl", "bond_dissociation_enthalpy_ev": 3.460}
{"substituent": "nitro", "molecule": "CCC(=O)C[N+](=O)[O-]", "product": "CC[C]=O + [CH2][N+](=O)[O-]", "bond_dissociation_enthalpy_ev": 3.497}
{"substituent": "carbamoyl", "molecule": "CCC(=O)CC(N)=O", "product": "CC[C]=O + [CH2]C(N)=O", "bond_dissociation_enthalpy_ev": 3.538}
{"substituent": "acetoxy", "molecule": "CCC(=O)COC(C)=O", "product": "CC[C]=O + [CH2]OC(C)=O", "bond_dissociation_enthalpy_ev": 3.553}
{"substituent": "methylsulfonyloxy", "molecule": "CCC(=O)COS(C)(=O)=O", "product": "CC[C]=O + [CH2]OS(C)(=O)=O", "bond_dissociation_enthalpy_ev": 3.605}
{"substituent": "tert-butyl", "molecule": "CCC(=O)CC(C)(C)C", "product": "CC[C]=O + [CH2]C(C)(C)C", "bond_dissociation_enthalpy_ev": 3.611}
{"substituent": "trifluoromethyl", "molecule": "CCC(=O)CC(F)(F)F", "product": "CC[C]=O + [CH2]C(F)(F)F", "bond_dissociation_enthalpy_ev": 3.619}
{"substituent": "aminomethyl", "molecule": "CCC(=O)CCN", "product": "CC[C]=O + [CH2]CN", "bond_dissociation_enthalpy_ev": 3.707}
{"substituent": "methylsulfonyl", "molecule": "CCC(=O)CS(C)(=O)=O", "product": "CC[C]=O + [CH2]S(C)(=O)=O", "bond_dissociation_enthalpy_ev": 3.741}
{"substituent": "hydroxymethyl", "molecule": "CCC(=O)CCO", "product": "CC[C]=O + [CH2]CO", "bond_dissociation_enthalpy_ev": 3.743}

Deprotonation enthalpy

{"substituent": "nitro", "molecule": "NC(CS)C[N+](=O)[O-]", "product": "NC([CH-][N+](=O)[O-])CS", "deprotonation_enthalpy_ev": 15.075}
{"substituent": "formyl", "molecule": "NC(CS)CC=O", "product": "NC([CH-]C=O)CS", "deprotonation_enthalpy_ev": 15.349}
{"substituent": "acetyl", "molecule": "CC(=O)CC(N)CS", "product": "CC(=O)[CH-]C(N)CS", "deprotonation_enthalpy_ev": 15.524}
{"substituent": "carboxy", "molecule": "NC(CS)CC(=O)O", "product": "NC([CH-]C(=O)O)CS", "deprotonation_enthalpy_ev": 15.540}
{"substituent": "methylsulfonyl", "molecule": "CS(=O)(=O)CC(N)CS", "product": "CS(=O)(=O)[CH-]C(N)CS", "deprotonation_enthalpy_ev": 15.601}
{"substituent": "cyano", "molecule": "N#CCC(N)CS", "product": "N#C[CH-]C(N)CS", "deprotonation_enthalpy_ev": 15.790}
{"substituent": "methoxycarbonyl", "molecule": "COC(=O)CC(N)CS", "product": "COC(=O)[CH-]C(N)CS", "deprotonation_enthalpy_ev": 15.829}
{"substituent": "carbamoyl", "molecule": "NC(=O)CC(N)CS", "product": "NC(=O)[CH-]C(N)CS", "deprotonation_enthalpy_ev": 15.948}